# Deprotonation enthalpies (calculated, gas phase, 298.15 K, machine-learned potential, ±2 kJ/mol)

## CC(=O)OC1CCC(=O)C(C2CC2)C1

ion formed,atom,deprotonation enthalpy (kJ/mol)
CC(=O)OC1CCC(=O)[C-](C2CC2)C1,C,1507
[CH2-]C(=O)OC1CCC(=O)C(C2CC2)C1,C,1524
CC(=O)OC1C[CH-]C(=O)C(C2CC2)C1,C,1528

## CC(C)c1csc(S)n1

ion formed,atom,deprotonation enthalpy (kJ/mol)
CC(C)c1csc([S-])n1,S,1381

## CC(=O)Nc1csc(OC(C)=O)n1

ion formed,atom,deprotonation enthalpy (kJ/mol)
CC(=O)[N-]c1csc(OC(C)=O)n1,N,1434
[CH2-]C(=O)Nc1csc(OC(C)=O)n1,C,1522

## O=C(CC1CCCCC1)c1ccccn1

ion formed,atom,deprotonation enthalpy (kJ/mol)
O=C([CH-]C1CCCCC1)c1ccccn1,C,1500

## C#CCC(O)[Si](C)(C)C

ion formed,atom,deprotonation enthalpy (kJ/mol)
C#CCC([O-])[Si](C)(C)C,O,1533
[C-]#CCC(O)[Si](C)(C)C,C,1551

## C=CCNC(=O)OCCc1ccccc1

ion formed,atom,deprotonation enthalpy (kJ/mol)
C=CC[N-]C(=O)OCCc1ccccc1,N,1483

## C=CCS(=O)(=O)NCC=O

ion formed,atom,deprotonation enthalpy (kJ/mol)
C=CCS(=O)(=O)[N-]CC=O,N,1415
C=CCS(=O)(=O)N[CH-]C=O,C,1429
C=C[CH-]S(=O)(=O)NCC=O,C,1464